Electron affinities of radicals, calculated (isolated molecules, 298.15 K, machine-learned potential, ±0.02 eV):

radical	anion	electron affinity (eV)
CC(C)([CH]S(C)(=O)=O)C(N)=O	CC(C)([CH-]S(C)(=O)=O)C(N)=O	2.454
[CH2]S(=O)(=O)CC(C)(C)C(N)=O	[CH2-]S(=O)(=O)CC(C)(C)C(N)=O	2.644
CC(C)(CS(C)(=O)=O)C([NH])=O	CC(C)(CS(C)(=O)=O)C([NH-])=O	3.503
CC(C)([CH]S(C)(=O)=O)C1CC1	CC(C)([CH-]S(C)(=O)=O)C1CC1	2.155
[CH2]S(=O)(=O)CC(C)(C)C1CC1	[CH2-]S(=O)(=O)CC(C)(C)C1CC1	2.236
CC(C)([CH]S(C)(=O)=O)[N+](=O)[O-]	CC(C)([CH-]S(C)(=O)=O)[N+](=O)[O-]	2.789
[CH2]S(=O)(=O)CC(C)(C)[N+](=O)[O-]	[CH2-]S(=O)(=O)CC(C)(C)[N+](=O)[O-]	2.656
CC(C)([CH]S(C)(=O)=O)c1ccccc1	CC(C)([CH-]S(C)(=O)=O)c1ccccc1	2.152
[CH2]S(=O)(=O)CC(C)(C)c1ccccc1	[CH2-]S(=O)(=O)CC(C)(C)c1ccccc1	2.275